## Computed bond strengths (isolated molecules, 298.15 K, ±2 kJ/mol)

### CCC1CCNC(=O)C1

bond	radicals formed	bond dissociation enthalpy (kJ/mol)
C-C	[CH2]C + O=C1C[CH]CCN1	368
C-C	[CH3] + [CH2]C1CCNC(=O)C1	376
C-H	CCC1C[CH]NC(=O)C1 + [H]	381
C-H	CCC1[CH]C(=O)NCC1 + [H]	394
C-H	CC[C]1CCNC(=O)C1 + [H]	408
C-H	C[CH]C1CCNC(=O)C1 + [H]	415
C-H	CCC1[CH]CNC(=O)C1 + [H]	418
C-H	[CH2]CC1CCNC(=O)C1 + [H]	423
N-H	CCC1CC[N]C(=O)C1 + [H]	450

### CC(=O)OCC(=O)OCCN

bond	radicals formed	bond dissociation enthalpy (kJ/mol)
C-O	CC([O])=O + [CH2]C(=O)OCCN	347
C-C	[CH2]OC(=O)COC(C)=O + [CH2]N	349
C-N	[CH2]COC(=O)COC(C)=O + [NH2]	364
C-H	CC(=O)OCC(=O)OC[CH]N + [H]	371
C-C	[CH2]OC(C)=O + NCCO[C]=O	379
C-O	CC(=O)OCC([O])=O + [CH2]CN	387
C-H	CC(=O)O[CH]C(=O)OCCN + [H]	393
C-C	[CH3] + NCCOC(=O)CO[C]=O	402
C-H	[CH2]C(=O)OCC(=O)OCCN + [H]	409
C-H	CC(=O)OCC(=O)O[CH]CN + [H]	417
C-O	CC(=O)OC[C]=O + NCC[O]	419
N-H	CC(=O)OCC(=O)OCC[NH] + [H]	422
C-O	C[C]=O + NCCOC(=O)C[O]	425

### C#CCC1=CCC1

bond	radicals formed	bond dissociation enthalpy (kJ/mol)
C-H	C#C[CH]C1=CCC1 + [H]	324
C-H	C#CCC1=CC[CH]1 + [H]	382
C-H	C#CCC1=C[CH]C1 + [H]	384
C-C	C#C[CH2] + [C]1=CCC1	384
C-C	[C]#C + [CH2]C1=CCC1	457
C-H	C#CCC1=[C]CC1 + [H]	468
C-H	[C]#CCC1=CCC1 + [H]	558